Calculated bonds broken and formed (isolated molecules, 298.15 K, bond dissociation enthalpies in kcal/mol, ±0.6 kcal/mol)

C=C(C=CCC(=O)O)c1ccc(Cl)cc1 + C (methane) -> CC(=O)O (acetic acid) + C=C(C=CC)c1ccc(Cl)cc1
Broken: C-C in C=C(C=CCC(=O)O)c1ccc(Cl)cc1 73.3, C-H in C (methane) 104.7
Formed: C-C in CC(=O)O (acetic acid) 93.8, C-H in C=C(C=CC)c1ccc(Cl)cc1 82.0
ΔH = 178.0 - 175.8 = 2.2 kcal/mol